# Calculated tautomers (gas phase, 298.15 K, from a machine-learned potential, ±0.4 kcal/mol)

tautomer A: tautomer B; ΔH (A to B) (kcal/mol); ΔG (A to B) (kcal/mol); B at equilibrium (%)
CC1NCC([N+](=O)[O-])O1: CC1NCC(=[N+]([O-])O)O1; 16.7; 16.2; <1